## Computed reaction enthalpies from bond strengths (isolated molecules, 298.15 K, bond dissociation enthalpies in kJ/mol, ±2 kJ/mol)

CON1CC1OC(C)=O + Br -> CC(=O)OBr + CON1CC1: ΔH 147 kJ/mol
  broken: O-C in CON1CC1OC(C)=O 400, Br-H in Br 365
  formed: O-Br in CC(=O)OBr 178, C-H in CON1CC1 440